**Conformers, computed (gas phase, atoms numbered as in the SMILES, hydrogens last, ±0.004 eV)**

CN(CS)c1nccnc1OC(F)(F)F

conformer: shape | ΔE (eV)
1: C1-N2-C3-S4 71°; N2-C3-S4-H21 72°; C1-N2-C5-N6 -146°; N9-C10-O11-C12 1°; C10-O11-C12-F13 180° | 0.000
2: C1-N2-C3-S4 77°; N2-C3-S4-H21 81°; C1-N2-C5-N6 -1°; N9-C10-O11-C12 1°; C10-O11-C12-F13 61° | 0.023
3: C1-N2-C3-S4 74°; N2-C3-S4-H21 -70°; C1-N2-C5-N6 -4°; N9-C10-O11-C12 1°; C10-O11-C12-F13 61° | 0.029
4: C1-N2-C3-S4 72°; N2-C3-S4-H21 72°; C1-N2-C5-N6 -148°; N9-C10-O11-C12 -75°; C10-O11-C12-F13 70° | 0.054

CN(CSB(O)O)C1CCCC1

1: C1-N2-C3-S4 70°; N2-C3-S4-B5 52°; C3-S4-B5-O6 164°; S4-B5-O6-H18 -7°; S4-B5-O7-H19 -8°; hydrogen bond O7-H···N2 1.82 Å | 0.000
2: C1-N2-C3-S4 166°; N2-C3-S4-B5 -51°; C3-S4-B5-O6 16°; S4-B5-O6-H18 7°; S4-B5-O7-H19 7°; hydrogen bond O6-H···N2 1.80 Å | 0.058
3: C1-N2-C3-S4 68°; N2-C3-S4-B5 53°; C3-S4-B5-O6 164°; S4-B5-O6-H18 -7°; S4-B5-O7-H19 -8°; hydrogen bond O7-H···N2 1.81 Å | 0.060
4: C1-N2-C3-S4 64°; N2-C3-S4-B5 119°; C3-S4-B5-O6 7°; S4-B5-O6-H18 3°; S4-B5-O7-H19 3° | 0.247
5: C1-N2-C3-S4 56°; N2-C3-S4-B5 97°; C3-S4-B5-O6 172°; S4-B5-O6-H18 -3°; S4-B5-O7-H19 -6° | 0.251

CN(CS[C@@H](C#N)[P@](C)C[C@@H](O)C1CCCC1)c1nccnn1

1: C1-N2-C3-S4 76°; N2-C3-S4-C5 101°; C3-S4-C5-C6 57°; S4-C5-P8-C9 -76°; C5-P8-C10-C11 -170° | 0.000
2: C1-N2-C3-S4 65°; N2-C3-S4-C5 66°; C3-S4-C5-C6 67°; S4-C5-P8-C9 -83°; C5-P8-C10-C11 -92° | 0.002
3: C1-N2-C3-S4 65°; N2-C3-S4-C5 72°; C3-S4-C5-C6 146°; S4-C5-P8-C9 -73°; C5-P8-C10-C11 89° | 0.048
4: C1-N2-C3-S4 77°; N2-C3-S4-C5 117°; C3-S4-C5-C6 74°; S4-C5-P8-C9 -160°; C5-P8-C10-C11 -64° | 0.109
5: C1-N2-C3-S4 99°; N2-C3-S4-C5 -66°; C3-S4-C5-C6 171°; S4-C5-P8-C9 -75°; C5-P8-C10-C11 179° | 0.115